Enthalpies of homolysis (calculated, gas phase, 298.15 K, ±1.8 kJ/mol)

**C=CC1CCC(C)CC1**

| bond | radicals formed | enthalpy of homolysis (kJ/mol) |
| --- | --- | --- |
| C-H | C=C[C]1CCC(C)CC1 + [H] (hydrogen atom) | 350 |
| C-C | C=CC1CC[CH]CC1 + [CH3] (methyl radical) | 374 |
| C-H | C=CC1CC[C](C)CC1 + [H] (hydrogen atom) | 407 |
| C-H | C=CC1C[CH]C(C)CC1 + [H] (hydrogen atom) | 415 |
| C-H | C=CC1[CH]CC(C)CC1 + [H] (hydrogen atom) | 416 |
| C-C | [CH]=C (vinyl radical) + CC1CC[CH]CC1 | 418 |
| C-H | [CH2]C1CCC(C=C)CC1 + [H] (hydrogen atom) | 426 |
| C-H | C=[C]C1CCC(C)CC1 + [H] (hydrogen atom) | 451 |
| C-H | [CH]=CC1CCC(C)CC1 + [H] (hydrogen atom) | 464 |

**[SiH3]C1CC1 (silylcyclopropane)**

| bond | radicals formed | enthalpy of homolysis (kJ/mol) |
| --- | --- | --- |
| Si-H | [SiH2]C1CC1 + [H] (hydrogen atom) | 385 |
| C-Si | [SiH3] + [CH]1CC1 | 398 |
| C-H | [SiH3][C]1CC1 + [H] (hydrogen atom) | 429 |
| C-H | [SiH3]C1[CH]C1 + [H] (hydrogen atom) | 451 |